# Calculated bond strengths (isolated molecules, 298.15 K, ±0.5 kcal/mol)

## CC(=O)NCOC(=O)C(O)C(C)=O

bond	radicals formed	bond dissociation enthalpy (kcal/mol)
N-H	CC(=O)[N]COC(=O)C(O)C(C)=O + hydrogen atom ([H])	108.7
O-H	CC(=O)NCOC(=O)C([O])C(C)=O + hydrogen atom ([H])	108.2
C-O	CC(=O)NC[O] + CC(=O)C(O)[C]=O	99.4
C-H	[CH2]C(=O)NCOC(=O)C(O)C(C)=O + hydrogen atom ([H])	98.9
C-N	CC([NH])=O + [CH2]OC(=O)C(O)C(C)=O	98.8
C-N	acetyl radical (C[C]=O) + CC(=O)C(O)C(=O)OC[NH]	98.7
C-H	CC(=O)N[CH]OC(=O)C(O)C(C)=O + hydrogen atom ([H])	98.4
C-H	[CH2]C(=O)C(O)C(=O)OCNC(C)=O + hydrogen atom ([H])	95.8
C-O	CC(=O)[CH]C(=O)OCNC(C)=O + hydroxyl radical ([OH])	90.6
C-C	methyl radical ([CH3]) + CC(=O)C(O)C(=O)OCN[C]=O	89.9
C-O	[CH2]NC(C)=O + CC(=O)C(O)C([O])=O	87.0
C-C	CC(=O)NCOC(=O)C(O)[C]=O + methyl radical ([CH3])	86.8
C-H	CC(=O)NCOC(=O)[C](O)C(C)=O + hydrogen atom ([H])	78.0
C-C	CC(=O)NCO[C]=O + CC(=O)[CH]O	71.6
C-C	CC(=O)NCOC(=O)[CH]O + acetyl radical (C[C]=O)	66.3

## NCC1CC(C2CC2)C(=O)O1

bond	radicals formed	bond dissociation enthalpy (kcal/mol)
C-H	NCC1CC(C2[CH]C2)C(=O)O1 + hydrogen atom ([H])	108.9
C-H	NCC1CC([C]2CC2)C(=O)O1 + hydrogen atom ([H])	105.7
N-H	[NH]CC1CC(C2CC2)C(=O)O1 + hydrogen atom ([H])	101.0
C-H	NCC1[CH]C(C2CC2)C(=O)O1 + hydrogen atom ([H])	99.8
C-H	NC[C]1CC(C2CC2)C(=O)O1 + hydrogen atom ([H])	97.1
C-C	NCC1C[CH]C(=O)O1 + [CH]1CC1	92.8
C-H	N[CH]C1CC(C2CC2)C(=O)O1 + hydrogen atom ([H])	92.1
C-N	amino radical ([NH2]) + [CH2]C1CC(C2CC2)C(=O)O1	87.9
C-H	NCC1C[C](C2CC2)C(=O)O1 + hydrogen atom ([H])	87.4
C-C	[CH2]N + O=C1O[CH]CC1C1CC1	83.3

## CC(=O)Cc1ccc[nH]1

bond	radicals formed	bond dissociation enthalpy (kcal/mol)
C-H	CC(=O)Cc1cc[c][nH]1 + hydrogen atom ([H])	119.5
C-H	CC(=O)Cc1c[c]c[nH]1 + hydrogen atom ([H])	119.2
C-H	CC(=O)Cc1[c]cc[nH]1 + hydrogen atom ([H])	119.0
C-C	[CH2]C(C)=O + [c]1ccc[nH]1	106.0
C-H	[CH2]C(=O)Cc1ccc[nH]1 + hydrogen atom ([H])	96.1
N-H	CC(=O)CC1=CC=C[N]1 + hydrogen atom ([H])	93.2
C-C	methyl radical ([CH3]) + O=[C]Cc1ccc[nH]1	85.3
C-H	CC(=O)[CH]c1ccc[nH]1 + hydrogen atom ([H])	73.9
C-C	acetyl radical (C[C]=O) + [CH2]c1ccc[nH]1	69.9